## Enthalpies of isomers (calculated, isolated molecules, 298.15 K)

### C4H7NO4S2 (±2 kJ/mol)

isomer,relative enthalpy (kJ/mol)
C[S@@](=O)CC(=S)OC[N+](=O)[O-],193.6
CS(=O)(=O)/C=N/OC(=O)CS,24.7
O=C(O)CCSSC[N+](=O)[O-],0.0

### C7H7NO4 (±2 kJ/mol)

isomer,relative enthalpy (kJ/mol)
CC(=O)O/C=C/C(=O)OCC#N,28.4
N#CCOC(=O)/C=C\CC(=O)O,0.0

### C13H16OS (±1 kJ/mol)

isomer,relative enthalpy (kJ/mol)
C=C[C@@H](S/C=C/c1ccco1)C1CCC1,2.4
C=C[C@@H](S/C=C\c1ccco1)C1CCC1,0.0

### C10H16N4O (±3 kJ/mol)

isomer,relative enthalpy (kJ/mol)
C=C[C@@]1(N(C)C)C[C@H](OC)c2n[nH]nc21,226.9
C#C/C=C\[C@@H]1CCC[C@](NN)(C(N)=O)N1,186.3
NN[C@@H]1CCCc2cnnc(CCO)c21,136.8
CC(C)(C/C=N/O)c1nccc(CN)n1,102.1
O=C[C@@H]1CCC[C@H](CCn2cnnn2)C1,88.6
Nc1nc(/N=C/[C@@H]2CCCNCC2)co1,49.0
Nc1nncc(OC2CCCCCC2)n1,19.6
CC[C@@H]1CC[C@@H](C(=O)c2nc[nH]n2)NC1,0.0